Vibrations, computed (gas phase, harmonic)

C=C(C)N(Cc1ccccc1)C(=O)O, C11H13NO2:

Frequencies (harmonic, cm-1): 21, 49, 62, 80, 106, 186, 189, 245, 258, 332, 404, 410, 420, 453, 469, 517, 540, 552, 587, 625, 677, 706, 736, 737, 760, 794, 812, 859, 874, 906, 935, 988, 992, 1006, 1018, 1029, 1050, 1073, 1091, 1104, 1172, 1195, 1202, 1210, 1234, 1313, 1316, 1353, 1366, 1396, 1418, 1444, 1467, 1482, 1488, 1496, 1503, 1534, 1635, 1655, 1692, 1796, 3058, 3075, 3126, 3133, 3157, 3166, 3172, 3181, 3189, 3198, 3209, 3263, 3810
Zero-point energy: 584.7 kJ/mol
Entropy at 298.15 K (vibrations below 60 cm^-1 counted as 60): 474.7 J/(mol K)
Rotational constants (GHz): 1.263, 0.453, 0.408

C=C(C)N(O)C(=O)O, C4H7NO3:

Frequencies (harmonic, cm-1): 27, 88, 235, 262, 278, 359, 425, 445, 455, 490, 500, 585, 606, 730, 748, 759, 868, 947, 1030, 1079, 1129, 1143, 1255, 1364, 1419, 1448, 1475, 1491, 1509, 1570, 1696, 1750, 3065, 3140, 3155, 3190, 3294, 3599, 3802
Zero-point energy: 307.5 kJ/mol
Entropy at 298.15 K (vibrations below 60 cm^-1 counted as 60): 371.9 J/(mol K)
Rotational constants (GHz): 3.248, 1.885, 1.202

C=C(C)N(S)C(=O)O, C4H7NO2S:

Frequencies (harmonic, cm-1): 32, 94, 121, 182, 208, 234, 268, 357, 455, 485, 531, 540, 558, 687, 745, 787, 919, 921, 994, 1026, 1061, 1074, 1114, 1220, 1303, 1410, 1438, 1443, 1486, 1501, 1718, 1787, 2627, 3036, 3107, 3142, 3164, 3260, 3802
Zero-point energy: 292.1 kJ/mol
Entropy at 298.15 K (vibrations below 60 cm^-1 counted as 60): 394.2 J/(mol K)
Rotational constants (GHz): 2.045, 1.657, 1.127

C=CCN(C(=O)O)N(C)C, C6H12N2O2:

Frequencies (harmonic, cm-1): 64, 64, 90, 113, 138, 217, 243, 266, 284, 318, 363, 402, 474, 489, 563, 591, 667, 762, 778, 798, 905, 941, 948, 966, 1032, 1040, 1098, 1120, 1161, 1185, 1204, 1257, 1266, 1305, 1313, 1364, 1372, 1442, 1454, 1466, 1467, 1478, 1489, 1504, 1508, 1520, 1693, 1819, 3000, 3011, 3062, 3100, 3103, 3113, 3137, 3148, 3151, 3176, 3234, 3587
Zero-point energy: 489.4 kJ/mol
Entropy at 298.15 K (vibrations below 60 cm^-1 counted as 60): 434.4 J/(mol K)
Rotational constants (GHz): 1.523, 1.210, 0.818

C=CCN(C=O)C(=O)O, C5H7NO3:

Frequencies (harmonic, cm-1): 52, 76, 113, 149, 275, 305, 350, 375, 424, 504, 569, 634, 769, 792, 832, 862, 931, 954, 967, 1028, 1038, 1140, 1180, 1246, 1277, 1315, 1379, 1411, 1435, 1466, 1484, 1508, 1696, 1730, 1853, 3054, 3078, 3136, 3145, 3181, 3242, 3331
Zero-point energy: 324.7 kJ/mol
Entropy at 298.15 K (vibrations below 60 cm^-1 counted as 60): 389.8 J/(mol K)
Rotational constants (GHz): 2.474, 1.253, 0.910